Computed bond dissociation enthalpies (isolated molecules, 298.15 K, ±2 kJ/mol)

Clc1nccc(-c2ccco2)n1:

bond: radicals formed; bond dissociation enthalpy (kJ/mol)
C-Cl: [Cl] + [c]1nccc(-c2ccco2)n1; 391
C-H: Clc1n[c]cc(-c2ccco2)n1 + [H]; 452
C-H: Clc1nc[c]c(-c2ccco2)n1 + [H]; 486
C-H: Clc1nccc(-c2cc[c]o2)n1 + [H]; 502
C-H: Clc1nccc(-c2c[c]co2)n1 + [H]; 503
C-H: Clc1nccc(-c2[c]cco2)n1 + [H]; 508
C-C: Clc1n[c]ccn1 + [c]1ccco1; 524

CCNC(=O)C(N)C(F)(F)F:

C-C: CCN[C]=O + N[CH]C(F)(F)F; 329
C-H: CCNC(=O)[C](N)C(F)(F)F + [H]; 349
C-C: [CH3] + [CH2]NC(=O)C(N)C(F)(F)F; 350
C-C: CCNC(=O)[CH]N + F[C](F)F; 355
C-N: CCNC(=O)[CH]C(F)(F)F + [NH2]; 361
C-H: C[CH]NC(=O)C(N)C(F)(F)F + [H]; 388
C-N: [CH2]C + [NH]C(=O)C(N)C(F)(F)F; 412
C-N: CC[NH] + NC([C]=O)C(F)(F)F; 416
C-H: [CH2]CNC(=O)C(N)C(F)(F)F + [H]; 428
N-H: CCNC(=O)C([NH])C(F)(F)F + [H]; 429
N-H: CC[N]C(=O)C(N)C(F)(F)F + [H]; 459
C-F: CCNC(=O)C(N)[C](F)F + [F]; 526

O=S(=O)(CCl)NCC(F)(F)F:

C-S: O=[S](=O)NCC(F)(F)F + [CH2]Cl; 288
N-S: O=[S](=O)CCl + [NH]CC(F)(F)F; 321
C-Cl: [CH2]S(=O)(=O)NCC(F)(F)F + [Cl]; 342
C-N: [NH]S(=O)(=O)CCl + [CH2]C(F)(F)F; 381
C-C: [CH2]NS(=O)(=O)CCl + F[C](F)F; 392
C-H: O=S(=O)(CCl)N[CH]C(F)(F)F + [H]; 406
C-H: O=S(=O)([CH]Cl)NCC(F)(F)F + [H]; 410
N-H: O=S(=O)(CCl)[N]CC(F)(F)F + [H]; 436
C-F: O=S(=O)(CCl)NC[C](F)F + [F]; 534

O=C(O)c1ccc(-c2ccccc2)s1:

C-O: O=[C]c1ccc(-c2ccccc2)s1 + [OH]; 451
O-H: [O]C(=O)c1ccc(-c2ccccc2)s1 + [H]; 461
C-C: O=[C]O + [c]1ccc(-c2ccccc2)s1; 467
C-H: O=C(O)c1ccc(-c2[c]cccc2)s1 + [H]; 471
C-H: O=C(O)c1ccc(-c2c[c]ccc2)s1 + [H]; 472
C-H: O=C(O)c1ccc(-c2cc[c]cc2)s1 + [H]; 473
C-H: O=C(O)c1c[c]c(-c2ccccc2)s1 + [H]; 483
C-H: O=C(O)c1[c]cc(-c2ccccc2)s1 + [H]; 488
C-C: O=C(O)c1cc[c]s1 + [c]1ccccc1; 516